Computed bond dissociation enthalpy by substituent (isolated molecules, 298.15 K, machine-learned potential, ±2 kJ/mol)

{"substituent": "carboxy", "molecule": "O=C(O)C(F)Cc1ccc(F)cc1", "product": "O=C(O)[CH]F + [CH2]c1ccc(F)cc1", "bond_dissociation_enthalpy_kj_per_mol": 308}
{"substituent": "mercapto", "molecule": "Fc1ccc(CC(F)S)cc1", "product": "[CH2]c1ccc(F)cc1 + F[CH]S", "bond_dissociation_enthalpy_kj_per_mol": 323}
{"substituent": "H", "molecule": "FCCc1ccc(F)cc1", "product": "[CH2]F + [CH2]c1ccc(F)cc1", "bond_dissociation_enthalpy_kj_per_mol": 334}
{"substituent": "aminomethyl", "molecule": "NCC(F)Cc1ccc(F)cc1", "product": "NC[CH]F + [CH2]c1ccc(F)cc1", "bond_dissociation_enthalpy_kj_per_mol": 335}
{"substituent": "chloro", "molecule": "Fc1ccc(CC(F)Cl)cc1", "product": "[CH2]c1ccc(F)cc1 + F[CH]Cl", "bond_dissociation_enthalpy_kj_per_mol": 335}
{"substituent": "allyl", "molecule": "C=CCC(F)Cc1ccc(F)cc1", "product": "C=CC[CH]F + [CH2]c1ccc(F)cc1", "bond_dissociation_enthalpy_kj_per_mol": 337}

{"substituent": "isopropenyl", "molecule": "C=C(C)COCP(C)C", "product": "C=C(C)CO[CH]P(C)C + [H]", "bond_dissociation_enthalpy_kj_per_mol": 384}
{"substituent": "H", "molecule": "COCP(C)C", "product": "CO[CH]P(C)C + [H]", "bond_dissociation_enthalpy_kj_per_mol": 384}
{"substituent": "aminomethyl", "molecule": "CP(C)COCCN", "product": "CP(C)[CH]OCCN + [H]", "bond_dissociation_enthalpy_kj_per_mol": 384}
{"substituent": "4-methylphenyl", "molecule": "Cc1ccc(COCP(C)C)cc1", "product": "Cc1ccc(CO[CH]P(C)C)cc1 + [H]", "bond_dissociation_enthalpy_kj_per_mol": 385}
{"substituent": "propargyl", "molecule": "C#CCCOCP(C)C", "product": "C#CCCO[CH]P(C)C + [H]", "bond_dissociation_enthalpy_kj_per_mol": 385}
{"substituent": "cyanomethyl", "molecule": "CP(C)COCCC#N", "product": "CP(C)[CH]OCCC#N + [H]", "bond_dissociation_enthalpy_kj_per_mol": 388}
{"substituent": "formyl", "molecule": "CP(C)COCC=O", "product": "CP(C)[CH]OCC=O + [H]", "bond_dissociation_enthalpy_kj_per_mol": 389}

{"substituent": "bromo", "molecule": "O=C1CC(Br)CCN1CO", "product": "O=C1[CH]C(Br)CCN1CO + [H]", "bond_dissociation_enthalpy_kj_per_mol": 387}
{"substituent": "mercapto", "molecule": "O=C1CC(S)CCN1CO", "product": "O=C1[CH]C(S)CCN1CO + [H]", "bond_dissociation_enthalpy_kj_per_mol": 390}
{"substituent": "tert-butyl", "molecule": "CC(C)(C)C1CCN(CO)C(=O)C1", "product": "CC(C)(C)C1[CH]C(=O)N(CO)CC1 + [H]", "bond_dissociation_enthalpy_kj_per_mol": 390}
{"substituent": "methylthio", "molecule": "CSC1CCN(CO)C(=O)C1", "product": "CSC1[CH]C(=O)N(CO)CC1 + [H]", "bond_dissociation_enthalpy_kj_per_mol": 390}
{"substituent": "H", "molecule": "O=C1CCCCN1CO", "product": "O=C1[CH]CCCN1CO + [H]", "bond_dissociation_enthalpy_kj_per_mol": 391}
{"substituent": "isopropyl", "molecule": "CC(C)C1CCN(CO)C(=O)C1", "product": "CC(C)C1[CH]C(=O)N(CO)CC1 + [H]", "bond_dissociation_enthalpy_kj_per_mol": 391}
{"substituent": "carbamoyl", "molecule": "NC(=O)C1CCN(CO)C(=O)C1", "product": "NC(=O)C1[CH]C(=O)N(CO)CC1 + [H]", "bond_dissociation_enthalpy_kj_per_mol": 392}
{"substituent": "acetyl", "molecule": "CC(=O)C1CCN(CO)C(=O)C1", "product": "CC(=O)C1[CH]C(=O)N(CO)CC1 + [H]", "bond_dissociation_enthalpy_kj_per_mol": 392}
{"substituent": "phenyl", "molecule": "O=C1CC(c2ccccc2)CCN1CO", "product": "O=C1[CH]C(c2ccccc2)CCN1CO + [H]", "bond_dissociation_enthalpy_kj_per_mol": 392}
{"substituent": "aminomethyl", "molecule": "NCC1CCN(CO)C(=O)C1", "product": "NCC1[CH]C(=O)N(CO)CC1 + [H]", "bond_dissociation_enthalpy_kj_per_mol": 393}
{"substituent": "cyclopropyl", "molecule": "O=C1CC(C2CC2)CCN1CO", "product": "O=C1[CH]C(C2CC2)CCN1CO + [H]", "bond_dissociation_enthalpy_kj_per_mol": 393}
{"substituent": "benzyl", "molecule": "O=C1CC(Cc2ccccc2)CCN1CO", "product": "O=C1[CH]C(Cc2ccccc2)CCN1CO + [H]", "bond_dissociation_enthalpy_kj_per_mol": 394}
{"substituent": "methyl", "molecule": "CC1CCN(CO)C(=O)C1", "product": "CC1[CH]C(=O)N(CO)CC1 + [H]", "bond_dissociation_enthalpy_kj_per_mol": 394}
{"substituent": "formyl", "molecule": "O=CC1CCN(CO)C(=O)C1", "product": "O=CC1[CH]C(=O)N(CO)CC1 + [H]", "bond_dissociation_enthalpy_kj_per_mol": 394}
{"substituent": "hydroxymethyl", "molecule": "O=C1CC(CO)CCN1CO", "product": "O=C1[CH]C(CO)CCN1CO + [H]", "bond_dissociation_enthalpy_kj_per_mol": 394}
{"substituent": "vinyl", "molecule": "C=CC1CCN(CO)C(=O)C1", "product": "C=CC1[CH]C(=O)N(CO)CC1 + [H]", "bond_dissociation_enthalpy_kj_per_mol": 394}
{"substituent": "dimethylamino", "molecule": "CN(C)C1CCN(CO)C(=O)C1", "product": "CN(C)C1[CH]C(=O)N(CO)CC1 + [H]", "bond_dissociation_enthalpy_kj_per_mol": 394}
{"substituent": "chloro", "molecule": "O=C1CC(Cl)CCN1CO", "product": "O=C1[CH]C(Cl)CCN1CO + [H]", "bond_dissociation_enthalpy_kj_per_mol": 394}
{"substituent": "methoxycarbonyl", "molecule": "COC(=O)C1CCN(CO)C(=O)C1", "product": "COC(=O)C1[CH]C(=O)N(CO)CC1 + [H]", "bond_dissociation_enthalpy_kj_per_mol": 395}
{"substituent": "ethyl", "molecule": "CCC1CCN(CO)C(=O)C1", "product": "CCC1[CH]C(=O)N(CO)CC1 + [H]", "bond_dissociation_enthalpy_kj_per_mol": 396}
{"substituent": "carboxy", "molecule": "O=C(O)C1CCN(CO)C(=O)C1", "product": "O=C(O)C1[CH]C(=O)N(CO)CC1 + [H]", "bond_dissociation_enthalpy_kj_per_mol": 396}
{"substituent": "acetamido", "molecule": "CC(=O)NC1CCN(CO)C(=O)C1", "product": "CC(=O)NC1[CH]C(=O)N(CO)CC1 + [H]", "bond_dissociation_enthalpy_kj_per_mol": 397}
{"substituent": "amino", "molecule": "NC1CCN(CO)C(=O)C1", "product": "NC1[CH]C(=O)N(CO)CC1 + [H]", "bond_dissociation_enthalpy_kj_per_mol": 397}
{"substituent": "ethynyl", "molecule": "C#CC1CCN(CO)C(=O)C1", "product": "C#CC1[CH]C(=O)N(CO)CC1 + [H]", "bond_dissociation_enthalpy_kj_per_mol": 398}
{"substituent": "hydroxy", "molecule": "O=C1CC(O)CCN1CO", "product": "O=C1[CH]C(O)CCN1CO + [H]", "bond_dissociation_enthalpy_kj_per_mol": 399}
{"substituent": "methoxy", "molecule": "COC1CCN(CO)C(=O)C1", "product": "COC1[CH]C(=O)N(CO)CC1 + [H]", "bond_dissociation_enthalpy_kj_per_mol": 400}
{"substituent": "cyano", "molecule": "N#CC1CCN(CO)C(=O)C1", "product": "N#CC1[CH]C(=O)N(CO)CC1 + [H]", "bond_dissociation_enthalpy_kj_per_mol": 400}
{"substituent": "acetoxy", "molecule": "CC(=O)OC1CCN(CO)C(=O)C1", "product": "CC(=O)OC1[CH]C(=O)N(CO)CC1 + [H]", "bond_dissociation_enthalpy_kj_per_mol": 400}
{"substituent": "methylsulfonyl", "molecule": "CS(=O)(=O)C1CCN(CO)C(=O)C1", "product": "CS(=O)(=O)C1[CH]C(=O)N(CO)CC1 + [H]", "bond_dissociation_enthalpy_kj_per_mol": 401}
{"substituent": "trifluoromethyl", "molecule": "O=C1CC(C(F)(F)F)CCN1CO", "product": "O=C1[CH]C(C(F)(F)F)CCN1CO + [H]", "bond_dissociation_enthalpy_kj_per_mol": 401}
{"substituent": "nitro", "molecule": "O=C1CC([N+](=O)[O-])CCN1CO", "product": "O=C1[CH]C([N+](=O)[O-])CCN1CO + [H]", "bond_dissociation_enthalpy_kj_per_mol": 404}
{"substituent": "fluoro", "molecule": "O=C1CC(F)CCN1CO", "product": "O=C1[CH]C(F)CCN1CO + [H]", "bond_dissociation_enthalpy_kj_per_mol": 405}